**Calculated electron affinities of radicals (isolated molecules, 298.15 K, from a machine-learned potential, ±2 kJ/mol)**

| radical | anion | electron affinity (kJ/mol) |
| --- | --- | --- |
| [N-]=[N+]=NC(=O)[C]1CCCC([N+](=O)[O-])C1 | [N-]=[N+]=NC(=O)[C-]1CCCC([N+](=O)[O-])C1 | 245 |